Geometry, computed (isolated molecules, Å, at the energy minimum)

O=C(Nc1cnc(Br)c(C(F)F)c1)Nc1c[nH]nn1, C9H7BrF2N6O

26
O=C(Nc1cnc(Br)c(C(F)F)c1)Nc1c[nH]nn1 C9H7BrF2N6O
Br 0.94 -4.28 3.49
N 1.66 -2.22 1.83
C 1.46 -1.20 1.00
N 1.64 2.07 -1.74
C -0.98 0.95 -0.71
H 1.03 0.69 -0.60
C 0.59 -2.83 2.31
N -0.76 2.02 -1.57
N 0.15 0.32 -0.27
H -1.92 -1.10 0.88
H -0.11 4.30 -3.38
C 0.42 2.56 -2.05
C 0.19 -0.75 0.62
C -0.72 -2.48 2.01
F -3.02 -2.47 2.47
N 1.92 3.72 -3.03
H 2.34 -0.71 0.62
H 2.45 4.38 -3.57
C -1.89 -3.22 2.57
C 0.58 3.64 -2.90
C -0.92 -1.41 1.14
F -2.11 -4.36 1.86
O -2.12 0.66 -0.41
N 2.56 2.79 -2.34
H -1.76 -3.50 3.61
H -1.63 2.44 -1.87

Rotational constants (GHz): 0.672, 0.118, 0.101

c1cc(CN[C@H]2CCC[C@H]3CSCC[C@H]3C2)nnn1, C14H22N4S

41
c1cc(CN[C@H]2CCC[C@H]3CSCC[C@H]3C2)nnn1 C14H22N4S
H 1.94 0.96 -1.16
C -2.48 0.83 1.53
C 0.79 -2.04 1.52
H 1.20 -1.48 2.36
H 3.88 0.38 -2.80
C -3.59 1.82 1.35
H 3.74 -1.09 -3.76
C 3.52 -0.65 -2.79
H 4.24 0.36 -0.24
C -4.70 3.62 0.35
N -5.67 3.54 1.28
C 1.65 -0.10 -1.13
H 2.70 -2.72 0.81
C -0.54 -1.42 1.10
S 4.48 -1.59 -1.58
H -2.38 -0.00 -0.33
N -1.79 0.57 0.27
C -3.62 2.77 0.34
H 1.71 -1.76 -2.51
H 0.12 0.64 1.00
H 1.48 -0.19 -3.27
C 0.12 -0.17 -1.00
C 1.87 -2.11 0.44
H -1.16 -1.34 1.99
H 1.49 -2.64 -0.44
C 3.90 -0.68 -0.14
C 2.04 -0.71 -2.48
H -0.31 0.63 -1.62
N -5.58 2.62 2.22
C 2.39 -0.72 0.06
H 0.59 -3.05 1.89
H -1.06 -2.10 0.41
H -2.83 2.82 -0.40
H -4.84 4.40 -0.38
H 2.21 -0.07 0.92
H 4.41 -1.11 0.72
H -0.23 -1.11 -1.44
N -4.57 1.76 2.26
H -1.75 1.26 2.22
H -2.90 -0.05 2.02
C -0.47 -0.05 0.40

Rotational constants (GHz): 1.026, 0.118, 0.110

c1cc(CN[C@H]2CCC[C@@H]3CSCC[C@H]3C2)nnn1, C14H22N4S

41
c1cc(CN[C@H]2CCC[C@@H]3CSCC[C@H]3C2)nnn1 C14H22N4S
H -1.87 2.80 1.51
N -0.86 3.78 -1.52
C 0.26 -2.32 1.61
C 0.61 3.10 0.27
H -1.04 0.02 0.65
N 0.64 2.10 1.32
C 0.98 0.74 0.88
H 1.31 2.39 2.03
C -0.14 0.16 0.04
H 0.97 4.05 0.66
H 0.33 -3.34 1.99
H 1.25 2.84 -0.59
H -0.09 -0.26 -2.60
C -1.92 3.17 0.50
C 1.32 -0.06 2.13
H 0.23 -4.53 0.05
H 0.51 0.08 2.85
H -1.21 -2.51 0.06
C -3.11 3.46 -0.14
H -4.07 3.36 0.35
H 2.22 0.38 2.58
C 1.55 -1.56 1.94
H 1.88 0.77 0.24
H -0.22 -2.37 -3.91
H 1.57 -3.56 -0.55
C -0.13 -2.39 0.12
H 1.34 -1.14 -0.79
H -1.42 -1.27 -2.04
N -2.03 4.05 -2.07
H -0.56 -1.85 2.17
H 2.31 -1.74 1.18
H -0.41 0.89 -0.73
C 0.22 -2.35 -2.91
H 1.95 -1.95 2.87
C -0.78 3.35 -0.26
N -3.16 3.89 -1.40
H 1.30 -2.24 -3.02
C 0.48 -3.64 -0.52
C -0.33 -1.19 -2.09
S -0.15 -3.96 -2.18
C 0.25 -1.14 -0.68

Rotational constants (GHz): 0.527, 0.194, 0.158

c1cc(CN[C@H]2CCC[C@@H]3CSCC[C@@H]3C2)nnn1, C14H22N4S

41
c1cc(CN[C@H]2CCC[C@@H]3CSCC[C@@H]3C2)nnn1 C14H22N4S
H -1.79 0.31 1.47
H 0.69 -3.38 0.54
N 0.17 2.05 1.60
H 0.17 -3.14 2.19
C 0.55 3.23 -0.55
N 1.85 3.15 -2.92
H 1.74 0.28 2.43
C -1.14 -2.27 0.76
S -0.97 -3.89 -1.51
H 0.18 -0.40 2.82
C 0.28 -2.64 1.23
H 1.78 -1.32 0.40
N 0.64 2.66 -2.79
C -1.33 -1.04 -0.14
C -1.76 -3.49 0.06
C 1.83 3.76 -0.62
C 1.33 -1.54 1.38
H 2.31 4.21 0.24
C 2.45 3.70 -1.85
H -0.57 -2.37 -3.26
C -1.17 0.30 0.57
H 0.88 0.73 0.09
H 1.08 2.27 2.01
C 0.24 0.72 0.99
C 0.87 -0.22 2.00
H -2.17 -2.09 -2.56
C -1.12 -2.28 -2.32
H -1.66 -4.38 0.68
H -2.83 -3.32 -0.11
N -0.02 2.70 -1.64
H -0.68 -0.20 -2.02
H 2.14 -1.95 1.98
H -1.75 -2.08 1.65
H 0.50 -1.30 -1.30
H -2.39 -1.06 -0.41
C -0.23 3.15 0.73
H 3.44 4.10 -2.03
H -0.11 4.08 1.29
H -1.29 3.05 0.48
H -1.57 1.06 -0.10
C -0.57 -1.14 -1.47

Rotational constants (GHz): 0.600, 0.207, 0.176

Cc1cc(OC(C)(C)NN)cc(F)n1, C9H14FN3O

28
Cc1cc(OC(C)(C)NN)cc(F)n1 C9H14FN3O
N -0.58 -1.92 1.43
C 0.45 1.39 -1.00
C -1.35 -0.09 2.83
H -2.94 -0.91 0.75
H 1.77 2.92 -3.52
C 0.81 2.51 -3.23
H 1.18 -1.42 2.26
C 1.92 -0.65 -1.89
H 0.20 3.29 -2.80
C -0.96 -0.54 1.44
C 1.44 -0.76 -0.60
H -1.78 -0.68 -0.56
H 0.33 2.14 -4.14
H -2.18 -0.71 3.18
C 1.00 1.37 -2.27
H -1.65 0.95 2.81
F 2.67 -1.66 -2.36
N 0.60 -2.25 2.16
O 0.17 0.36 1.12
H -2.34 0.71 0.38
H -0.51 -0.19 3.52
N 1.74 0.34 -2.72
H -0.45 -2.24 0.47
C -2.08 -0.34 0.44
C 0.67 0.30 -0.15
H -0.13 2.23 -0.65
H 0.32 -2.55 3.08
H 1.68 -1.61 0.02

Rotational constants (GHz): 1.136, 0.459, 0.360

NC(=O)[C@H](Br)CBr, C3H5Br2NO

12
NC(=O)[C@H](Br)CBr C3H5Br2NO
N -0.27 1.03 -1.64
C 0.60 -0.79 1.26
Br 2.23 0.24 1.08
H 0.39 -0.86 2.32
C -0.56 -0.17 0.50
H -1.43 -0.80 0.64
H 0.80 -1.76 0.83
Br -1.07 1.55 1.28
H -0.00 1.03 -2.61
O -0.07 -1.22 -1.53
H -0.36 1.89 -1.14
C -0.27 -0.15 -1.00

Rotational constants (GHz): 1.350, 0.844, 0.613